Enthalpies of homolysis, calculated (gas phase, 298.15 K, from a machine-learned potential, ±0.5 kcal/mol)

CSC1=CCCC1P(C)C

bond: radicals formed, enthalpy of homolysis (kcal/mol)
- C-P: CSC1=CCC[CH]1 + C[P]C, 58.2
- C-S: methyl radical ([CH3]) + CP(C)C1CCC=C1[S], 64.8
- C-P: C[P]C1CCC=C1SC + methyl radical ([CH3]), 73.5
- C-H: CSC1=C[CH]CC1P(C)C + hydrogen atom ([H]), 81.4
- C-H: CSC1=CCC[C]1P(C)C + hydrogen atom ([H]), 83.2
- C-S: C[S] + CP(C)C1[C]=CCC1, 88.8
- C-H: [CH2]SC1=CCCC1P(C)C + hydrogen atom ([H]), 94.3
- C-H: CSC1=CC[CH]C1P(C)C + hydrogen atom ([H]), 95.0
- C-H: [CH2]P(C)C1CCC=C1SC + hydrogen atom ([H]), 96.7
- C-H: CSC1=[C]CCC1P(C)C + hydrogen atom ([H]), 114.6

C=COC(=O)CC(N)=O

- C-O: C=C[O] + NC(=O)C[C]=O, 77.0
- C-C: [CH2]C(=O)OC=C + N[C]=O, 83.3
- C-C: C=CO[C]=O + [CH2]C(N)=O, 90.5
- C-H: C=COC(=O)[CH]C(N)=O + hydrogen atom ([H]), 92.6
- C-N: C=COC(=O)C[C]=O + amino radical ([NH2]), 101.8
- C-O: vinyl radical ([CH]=C) + NC(=O)CC([O])=O, 102.4
- C-H: C=[C]OC(=O)CC(N)=O + hydrogen atom ([H]), 113.3
- C-H: [CH]=COC(=O)CC(N)=O + hydrogen atom ([H]), 114.3
- N-H: C=COC(=O)CC([NH])=O + hydrogen atom ([H]), 114.5

CC(=O)Oc1ccc(-c2ccccc2)[nH]1

- C-O: acetyl radical (C[C]=O) + [O]c1ccc(-c2ccccc2)[nH]1, 55.5
- N-H: CC(=O)OC1=CC=C(c2ccccc2)[N]1 + hydrogen atom ([H]), 82.6
- C-C: methyl radical ([CH3]) + O=[C]Oc1ccc(-c2ccccc2)[nH]1, 95.9
- C-H: [CH2]C(=O)Oc1ccc(-c2ccccc2)[nH]1 + hydrogen atom ([H]), 97.7
- C-O: CC([O])=O + [c]1ccc(-c2ccccc2)[nH]1, 106.4
- C-H: CC(=O)Oc1ccc(-c2[c]cccc2)[nH]1 + hydrogen atom ([H]), 111.9
- C-H: CC(=O)Oc1ccc(-c2c[c]ccc2)[nH]1 + hydrogen atom ([H]), 112.5
- C-H: CC(=O)Oc1ccc(-c2cc[c]cc2)[nH]1 + hydrogen atom ([H]), 113.1
- C-H: CC(=O)Oc1c[c]c(-c2ccccc2)[nH]1 + hydrogen atom ([H]), 119.2
- C-H: CC(=O)Oc1[c]cc(-c2ccccc2)[nH]1 + hydrogen atom ([H]), 120.8
- C-C: CC(=O)Oc1cc[c][nH]1 + phenyl radical ([c]1ccccc1), 126.9

NC1SCCCC1S(N)(=O)=O

- C-S: NC1[CH]CCCS1 + N[S](=O)=O, 74.3
- N-S: NC1SCCCC1[S](=O)=O + amino radical ([NH2]), 76.8
- C-N: amino radical ([NH2]) + NS(=O)(=O)C1[CH]SCCC1, 81.7
- C-H: N[C]1SCCCC1S(N)(=O)=O + hydrogen atom ([H]), 88.7
- C-H: NC1S[CH]CCC1S(N)(=O)=O + hydrogen atom ([H]), 93.4
- C-H: NC1SCCC[C]1S(N)(=O)=O + hydrogen atom ([H]), 97.5
- C-H: NC1SC[CH]CC1S(N)(=O)=O + hydrogen atom ([H]), 98.9
- C-H: NC1SCC[CH]C1S(N)(=O)=O + hydrogen atom ([H]), 100.0
- N-H: [NH]C1SCCCC1S(N)(=O)=O + hydrogen atom ([H]), 100.4
- N-H: [NH]S(=O)(=O)C1CCCSC1N + hydrogen atom ([H]), 107.0